## Calculated proton affinities (gas phase, 298.15 K, ±0.5 kcal/mol)

### CSC1CCCCC1SC

ion formed: atom | proton affinity (kcal/mol)
CSC1CCCCC1[SH+]C: S | 212.9

### N#CC(COc1ccccc1)CC(=O)O

N#CC(COc1ccccc1)CC(O)=[OH+]: O | 201.9
N#CC(C[OH+]c1ccccc1)CC(=O)O: O | 200.5
[NH+]#CC(COc1ccccc1)CC(=O)O: N | 196.0
N#CC(COc1ccccc1)CC(=O)[OH2+]: O | 178.7

### OCC1CCCCS1

OCC1CCCC[SH+]1: S | 207.8

### CCCC(=O)c1cccc(C(C)C)c1

CCCC(=[OH+])c1cccc(C(C)C)c1: O | 210.2

### CN(C)c1cc(C=O)ccn1

CN(C)c1cc(C=O)cc[nH+]1: N | 227.3
C[NH+](C)c1cc(C=O)ccn1: N | 218.9
CN(C)c1cc(C=[OH+])ccn1: O | 197.4